Deprotonation enthalpies, calculated (isolated molecules, 298.15 K, ±2 kJ/mol)

CC(C)(C)c1cccc(CCCO)c1

ion formed: atom; deprotonation enthalpy (kJ/mol)
CC(C)(C)c1cccc(CCC[O-])c1: O; 1544

CC(C)(C)c1cccc(CCN)c1

CC(C)(C)c1cccc(CC[NH-])c1: N; 1637